# Electron affinities of radicals, computed (isolated molecules, 298.15 K, ±0.5 kcal/mol)

radical: anion | electron affinity (kcal/mol)
C=CC([N]C(=O)c1ccccc1)[N+](=O)[O-]: C=CC([N-]C(=O)c1ccccc1)[N+](=O)[O-] | 87.0
[NH]CNC(=O)CN: [NH-]CNC(=O)CN | 37.2
NC[N]C(=O)CN: NC[N-]C(=O)CN | 66.7
N[CH]C(=O)NCN: N[CH-]C(=O)NCN | 27.0
N#C[CH]C#COc1ccccc1: N#C[CH-]C#COc1ccccc1 | 51.7
C=CC[N]C=CS: C=CC[N-]C=CS | 37.5
C=CCNC=C[S]: C=CCNC=C[S-] | 40.2
CO[CH]C(N)=O: CO[CH-]C(N)=O | 25.9
COCC([NH])=O: COCC([NH-])=O | 68.8
CC1C[N]CN1P(C)C: CC1C[N-]CN1P(C)C | 24.6
[CH2]C(=O)NC1CCCC(C(F)(F)F)O1: [CH2-]C(=O)NC1CCCC(C(F)(F)F)O1 | 42.1
CC(=O)[N]C1CCCC(C(F)(F)F)O1: CC(=O)[N-]C1CCCC(C(F)(F)F)O1 | 76.7
O=C(OC1CCc2ccnnc2C1)C1CCCC[N]1: O=C(OC1CCc2ccnnc2C1)C1CCCC[N-]1 | 29.5
COP([O])(=O)OCC#N: COP(=O)([O-])OCC#N | 111.1
COP(=O)(O)O[CH]C#N: COP(=O)(O)O[CH-]C#N | 48.9
[NH]C(=O)N1CC(C(=O)O)CC1=O: [NH-]C(=O)N1CC(C(=O)O)CC1=O | 75.8
NC(=O)N1C[C](C(=O)O)CC1=O: NC(=O)N1C[C-](C(=O)O)CC1=O | 50.7
NC(=O)N1CC(C([O])=O)CC1=O: NC(=O)N1CC(C(=O)[O-])CC1=O | 92.5
NC(=O)N1CC(C(=O)O)[CH]C1=O: NC(=O)N1CC(C(=O)O)[CH-]C1=O | 64.6